Conformers (computed, gas phase, atoms numbered as in the SMILES, hydrogens last, machine-learned potential, ±0.1 kcal/mol)

C[S@](=O)/C=C\[C@H](C=O)[S@](C)=O

conformer: shape | relative energy (kcal/mol)
1: C1-S2-C4-C5 -123°; C4-C5-C6-C7 -156°; C5-C6-C7-O8 -28°; C5-C6-S9-C10 52° | 0.00
2: C1-S2-C4-C5 -121°; C4-C5-C6-C7 -149°; C5-C6-C7-O8 -84°; C5-C6-S9-C10 49° | 1.25
3: C1-S2-C4-C5 118°; C4-C5-C6-C7 -134°; C5-C6-C7-O8 1°; C5-C6-S9-C10 -75° | 1.34
4: C1-S2-C4-C5 128°; C4-C5-C6-C7 -175°; C5-C6-C7-O8 6°; C5-C6-S9-C10 -152° | 1.36

C#Cc1ccc(Br)c(/N=C/[C@H]2CCCS[C@H](C(C)C)C2)n1

1: C6-C8-N9-C10 -144°; N9-C10-C11-C12 -131°; S15-C16-C17-C18 -59° | 0.00
2: C6-C8-N9-C10 -143°; N9-C10-C11-C12 -3°; S15-C16-C17-C18 -173° | 0.20
3: C6-C8-N9-C10 -145°; N9-C10-C11-C12 -127°; S15-C16-C17-C18 -59° | 0.24
4: C6-C8-N9-C10 145°; N9-C10-C11-C12 -122°; S15-C16-C17-C18 -171° | 0.25
5: C6-C8-N9-C10 143°; N9-C10-C11-C12 126°; S15-C16-C17-C18 72° | 0.55